**Conformers, computed (isolated molecules, atoms numbered as in the SMILES, hydrogens last, from a machine-learned potential, ±0.1 kcal/mol)**

N[C@@H](S)C(=O)OCC1CC1:

conformer  shape                                                                                        relative energy (kcal/mol)
1          H11-N1-C2-S3 -67°; N1-C2-S3-H14 65°; N1-C2-C4-O5 134°; C2-C4-O6-C7 -175°; C4-O6-C7-C8 96°    0.00
2          H11-N1-C2-S3 50°; N1-C2-S3-H14 -96°; N1-C2-C4-O5 -39°; C2-C4-O6-C7 174°; C4-O6-C7-C8 -92°    0.69
3          H11-N1-C2-S3 50°; N1-C2-S3-H14 -95°; N1-C2-C4-O5 -40°; C2-C4-O6-C7 175°; C4-O6-C7-C8 -76°    0.82
4          H11-N1-C2-S3 -72°; N1-C2-S3-H14 -104°; N1-C2-C4-O5 -38°; C2-C4-O6-C7 176°; C4-O6-C7-C8 178°  1.08
5          H11-N1-C2-S3 176°; N1-C2-S3-H14 -39°; N1-C2-C4-O5 -5°; C2-C4-O6-C7 179°; C4-O6-C7-C8 -178°   1.59

N[C@@H](S)C(=O)OCO:

conformer  shape                                                                                                                        relative energy (kcal/mol)
1          H9-N1-C2-S3 47°; N1-C2-S3-H12 63°; N1-C2-C4-O5 -40°; C2-C4-O6-C7 178°; C4-O6-C7-O8 -67°; hydrogen bond O8-H···O5 2.23 Å      0.00
2          H9-N1-C2-S3 50°; N1-C2-S3-H12 -169°; N1-C2-C4-O5 -24°; C2-C4-O6-C7 174°; C4-O6-C7-O8 69°; hydrogen bond O8-H···O5 2.23 Å     0.69
3          H9-N1-C2-S3 -65°; N1-C2-S3-H12 66°; N1-C2-C4-O5 135°; C2-C4-O6-C7 -179°; C4-O6-C7-O8 68°; hydrogen bond O8-H···O5 2.24 Å     0.74
4          H9-N1-C2-S3 -66°; N1-C2-S3-H12 -173°; N1-C2-C4-O5 150°; C2-C4-O6-C7 -173°; C4-O6-C7-O8 -69°; hydrogen bond O8-H···O5 2.22 Å  1.59
5          H9-N1-C2-S3 76°; N1-C2-S3-H12 44°; N1-C2-C4-O5 -8°; C2-C4-O6-C7 177°; C4-O6-C7-O8 69°; hydrogen bond O8-H···O5 2.22 Å        2.88

N[C@@H](S)C(=O)OC[N+](=O)[O-]:

conformer  shape                                                                                       relative energy (kcal/mol)
1          H11-N1-C2-S3 -73°; N1-C2-S3-H14 61°; N1-C2-C4-O5 -37°; C2-C4-O6-C7 177°; C4-O6-C7-N8 80°    0.00
2          H11-N1-C2-S3 -67°; N1-C2-S3-H14 172°; N1-C2-C4-O5 -29°; C2-C4-O6-C7 174°; C4-O6-C7-N8 -81°  0.58
3          H11-N1-C2-S3 57°; N1-C2-S3-H14 74°; N1-C2-C4-O5 139°; C2-C4-O6-C7 -174°; C4-O6-C7-N8 83°    0.68
4          H11-N1-C2-S3 174°; N1-C2-S3-H14 68°; N1-C2-C4-O5 -36°; C2-C4-O6-C7 -178°; C4-O6-C7-N8 79°   1.48
5          H11-N1-C2-S3 176°; N1-C2-S3-H14 -41°; N1-C2-C4-O5 -6°; C2-C4-O6-C7 -176°; C4-O6-C7-N8 78°   1.75